Calculated positions (Å), relaxed molecules. Atoms in the order of the SMILES, hydrogens last

# Cl[C@H]1[C@H]2C=C[C@@H]12

Bonds of each atom but hydrogen, with their lengths:
Cl1: C2 1.759
C2: Cl1 1.759, C3 1.498, C6 1.499, H7 1.083
C3: C2 1.498, C4 1.514, C6 1.544, H8 1.078
C4: C3 1.514, C5 1.341, H9 1.078
C5: C4 1.341, C6 1.514, H10 1.079
C6: C2 1.499, C3 1.544, C5 1.514, H11 1.078

Double bond: C4=C5

Positions:
Cl1 -0.656 2.308 0.177
C2 -0.811 0.629 0.679
C3 -0.729 -0.532 -0.264
C4 0.382 -0.324 -1.272
C5 1.319 -0.130 -0.332
C6 0.350 -0.309 0.817
H7 -1.564 0.535 1.451
H8 -1.488 -1.297 -0.274
H9 0.358 -0.201 -2.343
H10 2.342 0.212 -0.354
H11 0.497 -0.887 1.715

# C=C(/C=C/c1ccc(C#N)cc1)C(F)F

Bonds of each atom but hydrogen, with their lengths:
C1: C2 1.341, H16 1.081, H17 1.080
C2: C1 1.341, C3 1.457, C13 1.499
C3: C2 1.457, C4 1.344, H18 1.084
C4: C3 1.344, C5 1.464, H19 1.082
C5: C4 1.464, C6 1.401, C12 1.398
C6: C5 1.401, C7 1.383, H20 1.080
C7: C6 1.383, C8 1.398, H21 1.081
C8: C7 1.398, C9 1.433, C11 1.395
C9: C8 1.433, N10 1.158
N10: C9 1.158
C11: C8 1.395, C12 1.386, H22 1.080
C12: C5 1.398, C11 1.386, H23 1.082
C13: C2 1.499, F14 1.360, F15 1.361, H24 1.088
F14: C13 1.360
F15: C13 1.361

Double bonds: C1=C2, C3=C4
Triple bond: C9#N10
Aromatic bonds: C5:C6, C5:C12, C6:C7, C7:C8, C8:C11, C11:C12

C3=C4 E: C2 and C5 on opposite sides

Positions:
C1 2.476 -3.197 0.438
C2 2.235 -1.888 0.602
C3 0.979 -1.280 0.184
C4 0.662 0.021 0.302
C5 -0.600 0.629 -0.122
C6 -1.700 -0.116 -0.566
C7 -2.866 0.511 -0.967
C8 -2.959 1.905 -0.928
C9 -4.168 2.554 -1.342
N10 -5.147 3.075 -1.677
C11 -1.876 2.662 -0.480
C12 -0.713 2.022 -0.082
C13 3.310 -1.058 1.237
F14 3.708 -0.055 0.409
F15 2.857 -0.463 2.374
H16 1.740 -3.847 -0.013
H17 3.410 -3.639 0.751
H18 0.272 -1.970 -0.261
H19 1.383 0.704 0.731
H20 -1.654 -1.195 -0.593
H21 -3.712 -0.070 -1.307
H22 -1.952 3.739 -0.448
H23 0.127 2.608 0.266
H24 4.186 -1.650 1.494

# CN(C)CC[C@@H](Br)C(F)F

Bonds of each atom but hydrogen, with their lengths:
C1: N2 1.451, H11 1.089, H12 1.090, H13 1.102
N2: C1 1.451, C3 1.452, C4 1.455
C3: N2 1.452, H14 1.102, H15 1.088, H16 1.089
C4: N2 1.455, C5 1.522, H17 1.102, H18 1.091
C5: C4 1.522, C6 1.515, H19 1.089, H20 1.091
C6: C5 1.515, Br7 1.948, C8 1.511, H21 1.086
Br7: C6 1.948
C8: C6 1.511, F9 1.354, F10 1.363, H22 1.088
F9: C8 1.354
F10: C8 1.363

C6 [C@@H]: H21, Br7, C8 clockwise seen from C5

Positions:
C1 2.075 0.792 1.519
N2 0.900 0.158 0.950
C3 0.681 -1.135 1.573
C4 1.044 0.041 -0.493
C5 -0.257 -0.340 -1.184
C6 -1.390 0.604 -0.838
Br7 -1.113 2.362 -1.630
C8 -2.741 0.102 -1.291
F9 -2.715 -0.267 -2.594
F10 -3.043 -1.014 -0.569
H11 2.210 1.778 1.078
H12 1.941 0.910 2.594
H13 2.992 0.206 1.348
H14 1.496 -1.844 1.356
H15 -0.255 -1.573 1.232
H16 0.615 -1.007 2.652
H17 1.820 -0.695 -0.758
H18 1.374 1.009 -0.872
H19 -0.104 -0.356 -2.262
H20 -0.566 -1.345 -0.892
H21 -1.425 0.783 0.233
H22 -3.541 0.826 -1.153

# CCN1C=CCC1

Bonds of each atom but hydrogen, with their lengths:
C1: C2 1.517, H8 1.089, H9 1.089, H10 1.088
C2: C1 1.517, N3 1.452, H11 1.090, H12 1.102
N3: C2 1.452, C4 1.404, C7 1.471
C4: N3 1.404, C5 1.337, H13 1.080
C5: C4 1.337, C6 1.508, H14 1.077
C6: C5 1.508, C7 1.533, H15 1.094, H16 1.089
C7: N3 1.471, C6 1.533, H17 1.087, H18 1.100

Double bond: C4=C5

Positions:
C1 -0.265 -0.776 -2.325
C2 0.742 -0.514 -1.221
N3 0.207 0.370 -0.201
C4 1.128 0.877 0.729
C5 0.619 1.015 1.958
C6 -0.828 0.592 1.923
C7 -0.873 -0.207 0.615
H8 -1.151 -1.279 -1.939
H9 -0.577 0.162 -2.782
H10 0.171 -1.413 -3.092
H11 1.630 -0.037 -1.637
H12 1.061 -1.468 -0.772
H13 2.113 1.153 0.384
H14 1.117 1.477 2.794
H15 -1.483 1.466 1.867
H16 -1.143 -0.005 2.777
H17 -1.830 -0.151 0.103
H18 -0.640 -1.263 0.817